Conformers (calculated, isolated molecules, atoms numbered as in the SMILES, hydrogens last, ±0.1 kcal/mol)

**NC(=O)c1ccc(CO)o1**

conformer,shape,energy above the lowest (kcal/mol)
1,H11-N1-C2-O3 -177°; N1-C2-C4-C5 -178°; C6-C7-C8-O9 113°; C7-C8-O9-H17 -55°,0.00
2,H11-N1-C2-O3 1°; N1-C2-C4-C5 -180°; C6-C7-C8-O9 0°; C7-C8-O9-H17 -179°,1.48
3,H11-N1-C2-O3 6°; N1-C2-C4-C5 -179°; C6-C7-C8-O9 -59°; C7-C8-O9-H17 173°,2.38
4,H11-N1-C2-O3 160°; N1-C2-C4-C5 -9°; C6-C7-C8-O9 114°; C7-C8-O9-H17 60°,2.89
5,H11-N1-C2-O3 -11°; N1-C2-C4-C5 9°; C6-C7-C8-O9 -3°; C7-C8-O9-H17 177°,4.21

**CCC[P@@](CCCOCC)c1ccnnc1**

conformer,shape,energy above the lowest (kcal/mol)
1,C1-C2-C3-P4 -178°; C2-C3-P4-C5 -48°; C3-P4-C5-C6 -179°; P4-C5-C6-C7 -163°; C5-C6-C7-O8 63°,0.00
2,C1-C2-C3-P4 68°; C2-C3-P4-C5 82°; C3-P4-C5-C6 -172°; P4-C5-C6-C7 -63°; C5-C6-C7-O8 -58°,1.12
3,C1-C2-C3-P4 179°; C2-C3-P4-C5 176°; C3-P4-C5-C6 47°; P4-C5-C6-C7 174°; C5-C6-C7-O8 179°,1.26
4,C1-C2-C3-P4 -177°; C2-C3-P4-C5 -172°; C3-P4-C5-C6 174°; P4-C5-C6-C7 178°; C5-C6-C7-O8 -178°,2.25
5,C1-C2-C3-P4 64°; C2-C3-P4-C5 170°; C3-P4-C5-C6 -82°; P4-C5-C6-C7 176°; C5-C6-C7-O8 -56°,2.78

**C=C[C@@H](CC(=O)O)N/C=C/C(F)(F)F**

conformer,shape,energy above the lowest (kcal/mol)
1,C1-C2-C3-C4 114°; C2-C3-C4-C5 64°; C3-C4-C5-O6 19°; C4-C5-O7-H21 -178°; C2-C3-N8-C9 73°; hydrogen bond N8-H···O6 2.15 Å,0.00
2,C1-C2-C3-C4 14°; C2-C3-C4-C5 63°; C3-C4-C5-O6 36°; C4-C5-O7-H21 -177°; C2-C3-N8-C9 73°; hydrogen bond N8-H···O6 2.11 Å,0.61
3,C1-C2-C3-C4 11°; C2-C3-C4-C5 62°; C3-C4-C5-O6 29°; C4-C5-O7-H21 -177°; C2-C3-N8-C9 159°; hydrogen bond N8-H···O6 2.28 Å,0.92
4,C1-C2-C3-C4 -137°; C2-C3-C4-C5 62°; C3-C4-C5-O6 27°; C4-C5-O7-H21 -177°; C2-C3-N8-C9 161°; hydrogen bond N8-H···O6 2.28 Å,0.92
5,C1-C2-C3-C4 117°; C2-C3-C4-C5 64°; C3-C4-C5-O6 14°; C4-C5-O7-H21 -178°; C2-C3-N8-C9 72°; hydrogen bond N8-H···O6 2.19 Å,1.03